Calculated bond lengths and angles of O=C(O)N(C(=O)Nc1ccc(F)nc1)c1ccccc1 (isolated molecules, atoms numbered as in the SMILES, hydrogens last)

bond: length (Å)
- O1=C2: 1.197
- C2-O3: 1.317
- C2-N4: 1.430
- N4-C5: 1.390
- C5=O6: 1.229
- C5-N7: 1.357
- N7-C8: 1.408
- C8:C9: 1.397
- C9:C10: 1.384
- C10:C11: 1.388
- C11-F12: 1.333
- C11:N13: 1.307
- N13:C14: 1.335
- N4-C15: 1.436
- C15:C16: 1.390
- C16:C17: 1.390
- C17:C18: 1.391
- C18:C19: 1.391
- C19:C20: 1.390
- C14:C8: 1.390
- C20:C15: 1.389

angle: value (degrees)
- O1-C2-O3: 124.5
- O1-C2-N4: 119.6
- O3-C2-N4: 115.8
- C2-N4-C5: 123.7
- C2-N4-C15: 115.6
- C5-N4-C15: 120.7
- N4-C5-O6: 122.5
- N4-C5-N7: 114.6
- O6-C5-N7: 122.9
- C5-N7-C8: 126.3
- N7-C8-C9: 124.5
- N7-C8-C14: 117.1
- C9-C8-C14: 118.4
- C8-C9-C10: 118.2